# Reaction enthalpies from bond strengths (computed, isolated molecules, 298.15 K, bond dissociation enthalpies in kcal/mol, from a machine-learned potential, ±0.5 kcal/mol)

COCC(C)N + hydrogen peroxide, OO -> methyl hydroperoxide, COO + CC(N)CO
Broken: O-C in COCC(C)N 87.5, O-O in hydrogen peroxide, OO 50.1
Formed: O-O in methyl hydroperoxide, COO 44.1, C-O in CC(N)CO 97.1
ΔH = 137.6 - 141.2 = -3.6 kcal/mol

CC(=O)C(=O)CC=O + methane, C -> CCC(=O)C(=O)CC=O + hydrogen, [H][H]
Broken: C-H in CC(=O)C(=O)CC=O 95.5, C-H in methane, C 104.7
Formed: C-C in CCC(=O)C(=O)CC=O 83.8, H-H in hydrogen, [H][H] 104.1
ΔH = 200.2 - 187.9 = 12.3 kcal/mol